**Reaction energies (computed, gas phase, 298.15 K, machine-learned potential, ±3 kJ/mol)**

reaction: type | heat of reaction (kJ/mol) | ΔG (kJ/mol)
c1ccc2c(c1)CC2 + chlorine, ClCl -> Clc1ccc2c(c1)CC2 + hydrogen chloride, Cl: chlorination of the aromatic ring | -124 | -123
c1ccc2c(c1)CC2 + nitric acid, O[N+](=O)[O-] -> O=[N+]([O-])c1cccc2c1CC2 + water, O: nitration of the aromatic ring with nitric acid | -131 | -127
c1ccc2c(c1)CCN2 + chlorine, ClCl -> ClC1Cc2ccccc2N1 + hydrogen chloride, Cl: chlorination of a saturated carbon | -146 | -144
c1ccc2c(c1)CCN2 + nitric acid, O[N+](=O)[O-] -> O=[N+]([O-])c1cccc2c1NCC2 + water, O: nitration of the aromatic ring with nitric acid | -144 | -138
c1ccc2c(c1)CCO2 + nitric acid, O[N+](=O)[O-] -> O=[N+]([O-])c1cccc2c1CCO2 + water, O: nitration of the aromatic ring with nitric acid | -129 | -124
c1ccc2c(c1)CCO2 + chlorine, ClCl -> Clc1cccc2c1CCO2 + hydrogen chloride, Cl: chlorination of the aromatic ring | -127 | -125
c1ccc2c(c1)CN2 + chlorine, ClCl -> Clc1ccc2c(c1)CN2 + hydrogen chloride, Cl: chlorination of the aromatic ring | -122 | -120
c1ccc2c(c1)CN2 + chlorine, ClCl -> ClC1Nc2ccccc21 + hydrogen chloride, Cl: chlorination of a saturated carbon | -127 | -126
c1ccc2c(c1)NCO2 + chlorine, ClCl -> Clc1cccc2c1OCN2 + hydrogen chloride, Cl: chlorination of the aromatic ring | -116 | -115
c1ccc2cscc2c1 + nitric acid, O[N+](=O)[O-] -> O=[N+]([O-])c1scc2ccccc12 + water, O: nitration of the aromatic ring with nitric acid | -115 | -111
c1ccc2cscc2c1 + chlorine, ClCl -> Clc1scc2ccccc12 + hydrogen chloride, Cl: chlorination of the aromatic ring | -107 | -107
c1ccc2nocc2c1 + nitric acid, O[N+](=O)[O-] -> O=[N+]([O-])c1cccc2conc12 + water, O: nitration of the aromatic ring with nitric acid | -102 | -97
c1ccc2nocc2c1 + chlorine, ClCl -> Clc1ccc2nocc2c1 + hydrogen chloride, Cl: chlorination of the aromatic ring | -120 | -118
c1ccc2nonc2c1 + chlorine, ClCl -> Clc1cccc2nonc12 + hydrogen chloride, Cl: chlorination of the aromatic ring | -111 | -111
c1ccc2nonc2c1 + nitric acid, O[N+](=O)[O-] -> O=[N+]([O-])c1cccc2nonc12 + water, O: nitration of the aromatic ring with nitric acid | -97 | -94
c1ccc2nsnc2c1 + nitric acid, O[N+](=O)[O-] -> O=[N+]([O-])c1cccc2nsnc12 + water, O: nitration of the aromatic ring with nitric acid | -99 | -96
c1ccc2nsnc2c1 + chlorine, ClCl -> Clc1cccc2nsnc12 + hydrogen chloride, Cl: chlorination of the aromatic ring | -115 | -115
c1ccc2ocnc2c1 + chlorine, ClCl -> Clc1cccc2ocnc12 + hydrogen chloride, Cl: chlorination of the aromatic ring | -116 | -114
c1ccc2ocnc2c1 + chlorine, ClCl -> Clc1ccc2ocnc2c1 + hydrogen chloride, Cl: chlorination of the aromatic ring | -119 | -117
c1ccc2oncc2c1 + chlorine, ClCl -> Clc1cccc2oncc12 + hydrogen chloride, Cl: chlorination of the aromatic ring | -120 | -119
c1ccc2oncc2c1 + nitric acid, O[N+](=O)[O-] -> O=[N+]([O-])c1ccc2cnoc2c1 + water, O: nitration of the aromatic ring with nitric acid | -120 | -114
c1ccc2sncc2c1 + chlorine, ClCl -> Clc1cccc2sncc12 + hydrogen chloride, Cl: chlorination of the aromatic ring | -121 | -119
c1ccc2sncc2c1 + nitric acid, O[N+](=O)[O-] -> O=[N+]([O-])c1ccc2cnsc2c1 + water, O: nitration of the aromatic ring with nitric acid | -122 | -116